Reaction enthalpies from bond strengths (computed, isolated molecules, 298.15 K, bond dissociation enthalpies in kJ/mol, machine-learned potential, ±2 kJ/mol)

Cc1ccc(C2=CC2C(=O)O)cc1 + Cl -> Cc1ccc(C2=CC2C(=O)O)cc1Cl + [H][H]
Broken: C-H in Cc1ccc(C2=CC2C(=O)O)cc1 472.0, Cl-H in Cl 431.1
Formed: C-Cl in Cc1ccc(C2=CC2C(=O)O)cc1Cl 407.4, H-H in [H][H] 435.4
ΔH = 903.1 - 842.8 = 60.3 kJ/mol